Conformers (calculated, isolated molecules, atoms numbered as in the SMILES, hydrogens last, from a machine-learned potential, ±0.1 kcal/mol)

C[C@H](OO)c1ccc(C(F)(F)F)cc1:

conformer,shape,ΔE (kcal/mol)
1,C1-C2-O3-O4 171°; C2-O3-O4-H19 97°; C1-C2-C5-C6 -110°; C7-C8-C9-F10 149°,0.00
2,C1-C2-O3-O4 177°; C2-O3-O4-H19 -119°; C1-C2-C5-C6 -96°; C7-C8-C9-F10 -33°,0.55
3,C1-C2-O3-O4 63°; C2-O3-O4-H19 119°; C1-C2-C5-C6 -111°; C7-C8-C9-F10 -46°,1.50
4,C1-C2-O3-O4 -64°; C2-O3-O4-H19 -102°; C1-C2-C5-C6 -164°; C7-C8-C9-F10 151°,1.68
5,C1-C2-O3-O4 -66°; C2-O3-O4-H19 116°; C1-C2-C5-C6 155°; C7-C8-C9-F10 -145°,2.39

C[C@H](OO)c1ccc(Cl)cc1:

conformer,shape,ΔE (kcal/mol)
1,C1-C2-O3-O4 172°; C2-O3-O4-H16 93°; C1-C2-C5-C6 -111°,0.00
2,C1-C2-O3-O4 176°; C2-O3-O4-H16 -120°; C1-C2-C5-C6 -97°,0.78
3,C1-C2-O3-O4 63°; C2-O3-O4-H16 119°; C1-C2-C5-C6 -106°,1.52
4,C1-C2-O3-O4 -64°; C2-O3-O4-H16 -99°; C1-C2-C5-C6 18°,1.58
5,C1-C2-O3-O4 67°; C2-O3-O4-H16 -115°; C1-C2-C5-C6 -107°,1.94

C[C@H](OO)c1cccs1:

conformer,shape,ΔE (kcal/mol)
1,C1-C2-O3-O4 173°; C2-O3-O4-H14 92°; C1-C2-C5-C6 -116°,0.00
2,C1-C2-O3-O4 172°; C2-O3-O4-H14 86°; C1-C2-C5-C6 70°,0.69
3,C1-C2-O3-O4 63°; C2-O3-O4-H14 117°; C1-C2-C5-C6 -126°,1.74
4,C1-C2-O3-O4 68°; C2-O3-O4-H14 -116°; C1-C2-C5-C6 -130°,1.98
5,C1-C2-O3-O4 174°; C2-O3-O4-H14 -118°; C1-C2-C5-C6 83°,2.16

COCCCOO:

conformer,shape,ΔE (kcal/mol)
1,C1-O2-C3-C4 174°; O2-C3-C4-C5 -82°; C3-C4-C5-O6 41°; C4-C5-O6-O7 63°; C5-O6-O7-H17 -89°; hydrogen bond O7-H···O2 1.87 Å,0.00
2,C1-O2-C3-C4 178°; O2-C3-C4-C5 76°; C3-C4-C5-O6 -71°; C4-C5-O6-O7 81°; C5-O6-O7-H17 -82°; hydrogen bond O7-H···O2 1.82 Å,0.77
3,C1-O2-C3-C4 69°; O2-C3-C4-C5 67°; C3-C4-C5-O6 -66°; C4-C5-O6-O7 87°; C5-O6-O7-H17 -83°; hydrogen bond O7-H···O2 1.79 Å,1.34
4,C1-O2-C3-C4 -177°; O2-C3-C4-C5 63°; C3-C4-C5-O6 63°; C4-C5-O6-O7 67°; C5-O6-O7-H17 118°,1.97
5,C1-O2-C3-C4 177°; O2-C3-C4-C5 -65°; C3-C4-C5-O6 -62°; C4-C5-O6-O7 -71°; C5-O6-O7-H17 127°,2.56